**Heats of reaction, calculated (isolated molecules, 298.15 K, ±2 kJ/mol)**

reaction	heat of reaction (kJ/mol)	Gibbs energy of reaction (kJ/mol)	log10 K
C#CCCC(C)C1CC1 + [H][H] ⇌ C#CCCC(C)CCC	-144	-114	20.0
C#CCCC(C)C=C + ClCl ⇌ C#CCCC(C=C)CCl + Cl	-119	-117	20.4